**Computed proton affinities (gas phase, 298.15 K, ±0.5 kcal/mol)**

**C=Cc1ccnc(COC)n1**

| ion formed | atom | proton affinity (kcal/mol) |
| --- | --- | --- |
| C=Cc1cc[nH+]c(COC)n1 | N | 230.9 |
| C=Cc1ccnc(COC)[nH+]1 | N | 229.0 |

**C=Cc1ccnc(Cl)n1**

| ion formed | atom | proton affinity (kcal/mol) |
| --- | --- | --- |
| C=Cc1cc[nH+]c(Cl)n1 | N | 214.3 |
| C=Cc1ccnc(Cl)[nH+]1 | N | 211.8 |

**C=Cc1ccnc(F)n1**

| ion formed | atom | proton affinity (kcal/mol) |
| --- | --- | --- |
| C=Cc1cc[nH+]c(F)n1 | N | 210.4 |
| C=Cc1ccnc(F)[nH+]1 | N | 207.5 |